**Computed conformers (isolated molecules, atoms numbered as in the SMILES, hydrogens last, from a machine-learned potential, ±0.4 kJ/mol)**

C=C[C@H](CCO)C[C@@H](C=C)N(C)C

conformer,shape,ΔE (kJ/mol)
1,C1-C2-C3-C4 -122°; C2-C3-C4-C5 168°; C3-C4-C5-O6 -174°; C4-C5-O6-H22 -62°; C2-C3-C7-C8 -63°,0.00
2,C1-C2-C3-C4 19°; C2-C3-C4-C5 149°; C3-C4-C5-O6 62°; C4-C5-O6-H22 178°; C2-C3-C7-C8 -57°,3.57
3,C1-C2-C3-C4 -129°; C2-C3-C4-C5 57°; C3-C4-C5-O6 -79°; C4-C5-O6-H22 -67°; C2-C3-C7-C8 -62°,4.21
4,C1-C2-C3-C4 -113°; C2-C3-C4-C5 178°; C3-C4-C5-O6 -58°; C4-C5-O6-H22 56°; C2-C3-C7-C8 -153°,5.10
5,C1-C2-C3-C4 -122°; C2-C3-C4-C5 176°; C3-C4-C5-O6 -62°; C4-C5-O6-H22 64°; C2-C3-C7-C8 77°,5.12

COC(=O)c1ccc([SiH3])[nH]1

conformer,shape,ΔE (kJ/mol)
1,C1-O2-C3-O4 0°; O2-C3-C5-C6 1°,0.00
2,C1-O2-C3-O4 0°; O2-C3-C5-C6 -1°,4.56
3,C1-O2-C3-O4 0°; O2-C3-C5-C6 180°,5.19

N#C[C@H](COc1ccccc1)N=O

conformer,shape,ΔE (kJ/mol)
1,C2-C3-C4-O5 -59°; C3-C4-O5-C6 178°; C4-O5-C6-C7 4°; C2-C3-N12-O13 -3°,0.00
2,C2-C3-C4-O5 177°; C3-C4-O5-C6 179°; C4-O5-C6-C7 -179°; C2-C3-N12-O13 -119°,0.35
3,C2-C3-C4-O5 168°; C3-C4-O5-C6 177°; C4-O5-C6-C7 1°; C2-C3-N12-O13 113°,3.00
4,C2-C3-C4-O5 175°; C3-C4-O5-C6 -77°; C4-O5-C6-C7 174°; C2-C3-N12-O13 -132°,3.11
5,C2-C3-C4-O5 177°; C3-C4-O5-C6 -73°; C4-O5-C6-C7 -53°; C2-C3-N12-O13 -137°,5.96

CC(=O)N[C@H](C[C@@]12CCCC[C@H]1C2)n1cnnc1F

conformer,shape,ΔE (kJ/mol)
1,C1-C2-N4-C5 178°; C2-N4-C5-C6 -155°; N4-C5-C6-C7 53°; C5-C6-C7-C8 68°; N4-C5-N14-C15 -106°; C6 on C7 axial; C13 on C7 equatorial; C13 on C12 equatorial,0.00
2,C1-C2-N4-C5 -176°; C2-N4-C5-C6 -79°; N4-C5-C6-C7 168°; C5-C6-C7-C8 91°; N4-C5-N14-C15 70°; C6 on C7 axial; C13 on C7 equatorial; C13 on C12 equatorial,3.69
3,C1-C2-N4-C5 178°; C2-N4-C5-C6 -154°; N4-C5-C6-C7 180°; C5-C6-C7-C8 96°; N4-C5-N14-C15 49°,11.09
4,C1-C2-N4-C5 174°; C2-N4-C5-C6 60°; N4-C5-C6-C7 62°; C5-C6-C7-C8 78°; N4-C5-N14-C15 81°,12.52

C=C[C@H](C#N)N/C=C/C

conformer,shape,ΔE (kJ/mol)
1,C1-C2-C3-C4 4°; C2-C3-N6-C7 -173°; C3-N6-C7-C8 11°,0.00
2,C1-C2-C3-C4 2°; C2-C3-N6-C7 -171°; C3-N6-C7-C8 -138°,3.09
3,C1-C2-C3-C4 140°; C2-C3-N6-C7 -173°; C3-N6-C7-C8 11°,4.99
4,C1-C2-C3-C4 0°; C2-C3-N6-C7 67°; C3-N6-C7-C8 140°,5.23
5,C1-C2-C3-C4 -12°; C2-C3-N6-C7 73°; C3-N6-C7-C8 -13°,7.62

C=C[C@H](C#N)N/C=C\C

conformer,shape,ΔE (kJ/mol)
1,C1-C2-C3-C4 4°; C2-C3-N6-C7 -170°; C3-N6-C7-C8 -140°,0.00
2,C1-C2-C3-C4 -2°; C2-C3-N6-C7 65°; C3-N6-C7-C8 142°,2.36
3,C1-C2-C3-C4 138°; C2-C3-N6-C7 -168°; C3-N6-C7-C8 -140°,4.49
4,C1-C2-C3-C4 1°; C2-C3-N6-C7 -75°; C3-N6-C7-C8 141°,5.44
5,C1-C2-C3-C4 127°; C2-C3-N6-C7 -75°; C3-N6-C7-C8 148°,7.48